# Effects of one substituent (calculated, isolated molecules, 298.15 K, ±0.02 eV)

## Bond dissociation enthalpy

substituent	molecule	product	bond dissociation enthalpy (eV)
hydroxymethyl	COCc1cccc(CCO)c1	COCc1cccc([CH]CO)c1 + [H]	3.924
carboxymethyl	COCc1cccc(CCC(=O)O)c1	COCc1cccc([CH]CC(=O)O)c1 + [H]	3.834
cyclopropyl	COCc1cccc(CC2CC2)c1	COCc1cccc([CH]C2CC2)c1 + [H]	3.728
acetyl	COCc1cccc(CC(C)=O)c1	COCc1cccc([CH]C(C)=O)c1 + [H]	3.626
trimethylsilyl	COCc1cccc(C[Si](C)(C)C)c1	COCc1cccc([CH][Si](C)(C)C)c1 + [H]	3.882
H	COCc1cccc(C)c1	[CH2]c1cccc(COC)c1 + [H]	3.878
4-fluorophenyl	COCc1cccc(Cc2ccc(F)cc2)c1	COCc1cccc([CH]c2ccc(F)cc2)c1 + [H]	3.604
chloro	COCc1cccc(CCl)c1	COCc1cccc([CH]Cl)c1 + [H]	3.743
dihydroxyboryl	COCc1cccc(CB(O)O)c1	COCc1cccc([CH]B(O)O)c1 + [H]	3.776

## Deprotonation enthalpy

substituent	molecule	product	deprotonation enthalpy (eV)
formyl	NCCCCCC=O	NCCCC[CH-]C=O	15.637
methylsulfonyl	CS(=O)(=O)CCCCCN	CS(=O)(=O)[CH-]CCCCN	15.848
nitro	NCCCCC[N+](=O)[O-]	NCCCC[CH-][N+](=O)[O-]	15.213
acetyl	CC(=O)CCCCCN	CC(=O)[CH-]CCCCN	15.652
carbamoyl	NCCCCCC(N)=O	NCCCC[CH-]C(N)=O	16.216
methoxycarbonyl	COC(=O)CCCCCN	COC(=O)[CH-]CCCCN	16.028
cyano	N#CCCCCCN	N#C[CH-]CCCCN	16.178
carboxy	NCCCCCC(=O)O	NCCCC[CH-]C(=O)O	15.844